Torsional profiles, calculated (isolated molecules, the rest relaxed at each angle, atoms numbered as in the SMILES, hydrogens last, from a machine-learned potential, ±0.1 kcal/mol)

**CC[C@@H](Cl)P(C)C**

C2-C3-P5-C6 angle (degrees): energy (kcal/mol)
0: 5.3
60: 1.3
120: 4.6
180: 0.0
240: 5.9
300: 2.6

**C/C=N/O**

C2-N3-O4-H9 angle (degrees): energy (kcal/mol)
0: 4.9
60: 7.6
120: 4.3
180: 0.0
240: 4.3
300: 7.6